Computed electron affinities of radicals (isolated molecules, 298.15 K, from a machine-learned potential, ±2 kJ/mol)

radical: anion, electron affinity (kJ/mol)
COC(=O)COC(=O)[C](N)C1CC1: COC(=O)COC(=O)[C-](N)C1CC1, 115.9
COC(=O)COC(=O)C([NH])C1CC1: COC(=O)COC(=O)C([NH-])C1CC1, 140.4
COC(=O)[CH]OC(=O)C(N)C1CC1: COC(=O)[CH-]OC(=O)C(N)C1CC1, 185.1
N#CC([NH])(CCO)CC1CC1: N#CC([NH-])(CCO)CC1CC1, 226.8
N#CC(N)(CC[O])CC1CC1: N#CC(N)(CC[O-])CC1CC1, 253.6